Reaction energies (calculated, gas phase, 298.15 K, ±4 kJ/mol)

reaction: type; heat of reaction (kJ/mol)
NC(C(=O)NCCc1ccccc1)C1CC1 + chlorine (ClCl) = NC(C(=O)NCCc1ccccc1Cl)C1CC1 + hydrogen chloride (Cl): chlorination of the aromatic ring; -121.9
NC(C(=O)NCCc1ccccc1)C1CC1 + nitric acid (O[N+](=O)[O-]) = NC(C(=O)NCCc1ccccc1[N+](=O)[O-])C1CC1 + water (O): nitration of the aromatic ring with nitric acid; -113.6
NC(C(=O)NCCc1ccccc1)C1CC1 + nitric acid (O[N+](=O)[O-]) = NC(C(=O)NCCc1cccc([N+](=O)[O-])c1)C1CC1 + water (O): nitration of the aromatic ring with nitric acid; -130.8
NC(C(=O)NCCc1ccccc1)C1CC1 + chlorine (ClCl) = NC(C(=O)NCCc1ccccc1)C1(Cl)CC1 + hydrogen chloride (Cl): chlorination of a saturated carbon; -120.1
NC(C(=O)NCCc1ccccc1)C1CC1 + water (O) = NC(C(=O)O)C1CC1 + NCCc1ccccc1: hydrolysis of the C(=O)-N bond; 41.2
NC(C(=O)NCCc1ccccc1)C1CC1 + methane (C) = methylcyclopropane (CC1CC1) + NCC(=O)NCCc1ccccc1: exchange of groups with methane; 25.9
NC(C(=O)NCCc1ccccc1)C1CC1 + methane (C) = ethylbenzene (CCc1ccccc1) + CNC(=O)C(N)C1CC1: exchange of groups with methane; 27.2
NC(C(=O)NCCc1ccccc1)C1CC1 + hydrogen ([H][H]) = CCCC(N)C(=O)NCCc1ccccc1: opening of the three-membered ring with hydrogen; -144.9
NC(C(=O)NCCc1ccccc1)[N+](=O)[O-] + nitric acid (O[N+](=O)[O-]) = NC(C(=O)NCCc1ccccc1[N+](=O)[O-])[N+](=O)[O-] + water (O): nitration of the aromatic ring with nitric acid; -114.4
NC(C(=O)NCCc1ccccc1)[N+](=O)[O-] + methane (C) = CCNC(=O)C(N)[N+](=O)[O-] + toluene (Cc1ccccc1): exchange of groups with methane; 18.9
NC(C(=O)NCCc1ccccc1)[N+](=O)[O-] + methane (C) = ethylbenzene (CCc1ccccc1) + CNC(=O)C(N)[N+](=O)[O-]: exchange of groups with methane; 32.2
NC(C(=O)NCCc1ccccc1)[N+](=O)[O-] + chlorine (ClCl) = NC(C(=O)NCCc1ccccc1Cl)[N+](=O)[O-] + hydrogen chloride (Cl): chlorination of the aromatic ring; -116.0
NC(C(=O)NCCc1ccccc1)[N+](=O)[O-] + chlorine (ClCl) = NC(C(=O)NCC(Cl)c1ccccc1)[N+](=O)[O-] + hydrogen chloride (Cl): chlorination of a saturated carbon; -123.0
NC(C(=O)NCCc1ccccc1)[N+](=O)[O-] + chlorine (ClCl) = NC(C(=O)NC(Cl)Cc1ccccc1)[N+](=O)[O-] + hydrogen chloride (Cl): chlorination of a saturated carbon; -126.2
NC(C(=O)NCCc1ccccc1)[N+](=O)[O-] + 3 hydrogen ([H][H]) = NC(N)C(=O)NCCc1ccccc1 + 2 water (O): reduction of the nitro group with hydrogen; -448.9
NC(C(=O)NCCc1ccccc1)[N+](=O)[O-] + chlorine (ClCl) = NC(C(=O)NCCc1cccc(Cl)c1)[N+](=O)[O-] + hydrogen chloride (Cl): chlorination of the aromatic ring; -116.3
NC(C(=O)NCCl)C(F)(F)F + chlorine (ClCl) = NC(Cl)(C(=O)NCCl)C(F)(F)F + hydrogen chloride (Cl): chlorination of a saturated carbon; -107.9
NC(C(=O)NCCl)C(F)(F)F + water (O) = NC(C(=O)O)C(F)(F)F + NCCl: hydrolysis of the C(=O)-N bond; 16.3
NC(C(=O)NCCl)C(F)(F)F + chlorine (ClCl) = NC(C(=O)NC(Cl)Cl)C(F)(F)F + hydrogen chloride (Cl): chlorination of a saturated carbon; -106.7
NC(C(=O)NCCl)C(F)(F)F + methane (C) = CC(=O)NCCl + NCC(F)(F)F: exchange of groups with methane; 8.3
NC(C(=O)NCCl)C(F)(F)F + methane (C) = CC(N)C(=O)NCCl + fluoroform (FC(F)F): exchange of groups with methane; 13.8
NC(C(=O)NCCl)C(F)(F)F + water (O) = NC(C(=O)NCO)C(F)(F)F + hydrogen chloride (Cl): exchange of chlorine for hydroxyl; 3.9
NC(C(=O)NCCl)[N+](=O)[O-] + methane (C) = CC(N)[N+](=O)[O-] + O=CNCCl: exchange of groups with methane; 18.0
NC(C(=O)NCCl)[N+](=O)[O-] + chlorine (ClCl) = NC(C(=O)NC(Cl)Cl)[N+](=O)[O-] + hydrogen chloride (Cl): chlorination of a saturated carbon; -102.5
NC(C(=O)NCCl)[N+](=O)[O-] + chlorine (ClCl) = NC(Cl)(C(=O)NCCl)[N+](=O)[O-] + hydrogen chloride (Cl): chlorination of a saturated carbon; -106.1
NC(C(=O)NCCl)[N+](=O)[O-] + water (O) = NC(C(=O)NCO)[N+](=O)[O-] + hydrogen chloride (Cl): exchange of chlorine for hydroxyl; 0.9
NC(C(=O)NCCl)[N+](=O)[O-] + 3 hydrogen ([H][H]) = NC(N)C(=O)NCCl + 2 water (O): reduction of the nitro group with hydrogen; -455.3
NC(C(=O)NCCl)[N+](=O)[O-] + water (O) = NC(C(=O)O)[N+](=O)[O-] + NCCl: hydrolysis of the C(=O)-N bond; 19.1
NC(C(=O)NCCl)[N+](=O)[O-] + methane (C) = CC(=O)NCCl + NC[N+](=O)[O-]: exchange of groups with methane; 17.5